**Calculated vibrations of COc1ccc(/C=C\C=C/CC#N)cc1, C13H13NO (isolated molecules, harmonic)**

Frequencies (harmonic, cm-1): 17, 31, 38, 67, 115, 137, 160, 192, 199, 254, 281, 318, 348, 360, 397, 424, 481, 516, 522, 553, 572, 640, 696, 715, 749, 780, 801, 830, 838, 861, 928, 951, 963, 978, 984, 996, 1017, 1030, 1081, 1110, 1131, 1183, 1196, 1213, 1216, 1235, 1252, 1285, 1295, 1320, 1338, 1350, 1399, 1443, 1468, 1476, 1481, 1507, 1517, 1553, 1617, 1644, 1661, 1696, 2298, 3024, 3050, 3093, 3120, 3148, 3160, 3169, 3176, 3178, 3188, 3194, 3208, 3222
Zero-point energy: 596.0 kJ/mol
Entropy at 298.15 K (vibrations below 60 cm^-1 counted as 60): 505.0 J/(mol K)
Rotational constants (GHz): 1.459, 0.206, 0.186